## Effects of one substituent, computed (gas phase, 298.15 K, ±0.5 kcal/mol)

### Bond dissociation enthalpy

substituent	molecule	product	bond dissociation enthalpy (kcal/mol)
isopropyl	CC(C)CC(=O)CCO	CC(C)CC(=O)[CH]CO + [H]	94.0
methoxycarbonyl	COC(=O)CC(=O)CCO	COC(=O)CC(=O)[CH]CO + [H]	93.8
chloro	O=C(CCl)CCO	O=C([CH]CO)CCl + [H]	93.2
hydroxy	O=C(CO)CCO	O=C([CH]CO)CO + [H]	94.7
trimethylsilyl	C[Si](C)(C)CC(=O)CCO	C[Si](C)(C)CC(=O)[CH]CO + [H]	94.2

substituent	molecule	product	bond dissociation enthalpy (kcal/mol)
trifluoromethyl	CC(=O)NCNC(=O)NCC(F)(F)F	CC(=O)NC[N]C(=O)NCC(F)(F)F + [H]	105.8
hydroxymethyl	CC(=O)NCNC(=O)NCCO	CC(=O)NC[N]C(=O)NCCO + [H]	104.3
benzyl	CC(=O)NCNC(=O)NCCc1ccccc1	CC(=O)NC[N]C(=O)NCCc1ccccc1 + [H]	105.9
cyano	CC(=O)NCNC(=O)NCC#N	CC(=O)NC[N]C(=O)NCC#N + [H]	104.9
nitro	CC(=O)NCNC(=O)NC[N+](=O)[O-]	CC(=O)NC[N]C(=O)NC[N+](=O)[O-] + [H]	108.6

### Deprotonation enthalpy

substituent	molecule	product	deprotonation enthalpy (kcal/mol)
formyl	CC(CC#N)CC=O	CC([CH-]C#N)CC=O	368.4
aminomethyl	CC(CC#N)CCN	CC([CH-]C#N)CCN	372.8
methylthio	CSCC(C)CC#N	CSCC(C)[CH-]C#N	369.3
ethynyl	C#CCC(C)CC#N	C#CCC(C)[CH-]C#N	370.0
vinyl	C=CCC(C)CC#N	C=CCC(C)[CH-]C#N	372.8